Bonds broken and formed (calculated, isolated molecules, 298.15 K, bond dissociation enthalpies in kcal/mol, from a machine-learned potential, ±0.6 kcal/mol):

OCCC(Br)CCc1ccccc1 + [H][H] (hydrogen) -> Br (hydrogen bromide) + OCCCCCc1ccccc1; broken Br-C in OCCC(Br)CCc1ccccc1 72.8, H-H in [H][H] (hydrogen) 104.1; formed Br-H in Br (hydrogen bromide) 87.2, C-H in OCCCCCc1ccccc1 98.2; ΔH 176.9 - 185.4 = -8.5 kcal/mol